Bonds broken and formed (computed, gas phase, 298.15 K, bond dissociation enthalpies in kcal/mol, ±0.5 kcal/mol)

NCCC=NCS + chloromethane (CCl) → CSCN=CCCN + hydrogen chloride (Cl)
Broken: S-H in NCCC=NCS 88.3, C-Cl in chloromethane (CCl) 83.6
Formed: S-C in CSCN=CCCN 74.6, H-Cl in hydrogen chloride (Cl) 103.0
ΔH = 171.9 - 177.6 = -5.7 kcal/mol

C=CCCCC[N+](=O)[O-] + bromine (BrBr) → O=[N+]([O-])CBr + C=CCCCBr
Broken: C-C in C=CCCCC[N+](=O)[O-] 91.4, Br-Br in bromine (BrBr) 46.0
Formed: C-Br in O=[N+]([O-])CBr 63.4, C-Br in C=CCCCBr 72.0
ΔH = 137.4 - 135.4 = 2.0 kcal/mol

CCc1ncon1 + hydrogen bromide (Br) → BrCCc1ncon1 + hydrogen ([H][H])
Broken: C-H in CCc1ncon1 102.4, Br-H in hydrogen bromide (Br) 87.2
Formed: C-Br in BrCCc1ncon1 71.1, H-H in hydrogen ([H][H]) 104.1
ΔH = 189.6 - 175.2 = 14.4 kcal/mol